**Electron affinities of radicals (calculated, gas phase, 298.15 K, machine-learned potential, ±2 kJ/mol)**

{"radical": "[CH2]S(=O)(=O)OC(=O)CC(=O)O", "anion": "[CH2-]S(=O)(=O)OC(=O)CC(=O)O", "electron_affinity_kj_per_mol": 344}
{"radical": "CS(=O)(=O)OC(=O)[CH]C(=O)O", "anion": "CS(=O)(=O)OC(=O)[CH-]C(=O)O", "electron_affinity_kj_per_mol": 356}
{"radical": "CS(=O)(=O)OC(=O)CC([O])=O", "anion": "CS(=O)(=O)OC(=O)CC(=O)[O-]", "electron_affinity_kj_per_mol": 430}
{"radical": "[O]C(=O)NF", "anion": "O=C([O-])NF", "electron_affinity_kj_per_mol": 398}
{"radical": "O=C(O)[N]F", "anion": "O=C(O)[N-]F", "electron_affinity_kj_per_mol": 306}
{"radical": "C=C(C)[C](C=O)C=CB(O)O", "anion": "C=C(C)[C-](C=O)C=CB(O)O", "electron_affinity_kj_per_mol": 232}
{"radical": "C=C(C)C(C=O)C=CB([O])O", "anion": "C=C(C)C(C=O)C=CB([O-])O", "electron_affinity_kj_per_mol": 321}